Electron affinities of radicals (calculated, isolated molecules, 298.15 K, ±0.5 kcal/mol)

| radical | anion | electron affinity (kcal/mol) |
| --- | --- | --- |
| O=C[C]1CCC(=O)N1 | O=C[C-]1CCC(=O)N1 | 38.9 |
| O=CC1C[CH]C(=O)N1 | O=CC1C[CH-]C(=O)N1 | 43.0 |
| C=CCCC([O])C=C | C=CCCC([O-])C=C | 51.2 |
| C#Cc1ccc([O])cn1 | C#Cc1ccc([O-])cn1 | 64.7 |
| O=CC1CCC(=O)[N]1 | O=CC1CCC(=O)[N-]1 | 71.2 |
| [C]#Cc1ccc(O)cn1 | [C-]#Cc1ccc(O)cn1 | 75.2 |